# Computed conformers (isolated molecules, atoms numbered as in the SMILES, hydrogens last, ±0.004 eV)

## C=CC[Si](C)(C)[C@@H]1C[C@@H](C)C[C@@H]2Cc3nocc3[C@H]21

conformer: shape | energy above the lowest (eV)
1: C1-C2-C3-Si4 110°; C2-C3-Si4-C5 68°; C3-Si4-C7-C8 -147°; Si4 on C7 equatorial; C10 on C9 axial; C13 on C12 equatorial; C18 on C19 equatorial | 0.000
2: C1-C2-C3-Si4 -100°; C2-C3-Si4-C5 176°; C3-Si4-C7-C8 92°; Si4 on C7 equatorial; C10 on C9 axial; C13 on C12 equatorial; C18 on C19 equatorial | 0.003
3: C1-C2-C3-Si4 104°; C2-C3-Si4-C5 62°; C3-Si4-C7-C8 -29°; Si4 on C7 equatorial; C10 on C9 axial; C13 on C12 equatorial; C18 on C19 equatorial | 0.004
4: C1-C2-C3-Si4 -104°; C2-C3-Si4-C5 178°; C3-Si4-C7-C8 -36°; Si4 on C7 equatorial; C10 on C9 axial; C13 on C12 equatorial; C18 on C19 equatorial | 0.017
5: C1-C2-C3-Si4 106°; C2-C3-Si4-C5 63°; C3-Si4-C7-C8 -63° | 0.090

## C=CC[Si](C)(C)[C@@H]1C[C@H](C)C[C@@H]2Cc3nocc3[C@@H]21

1: C1-C2-C3-Si4 103°; C2-C3-Si4-C5 -66°; C3-Si4-C7-C8 -84°; Si4 on C7 equatorial; C10 on C9 equatorial; C13 on C12 equatorial; C18 on C19 axial | 0.000
2: C1-C2-C3-Si4 106°; C2-C3-Si4-C5 -60°; C3-Si4-C7-C8 157°; Si4 on C7 equatorial; C10 on C9 equatorial; C13 on C12 equatorial; C18 on C19 axial | 0.001
3: C1-C2-C3-Si4 -102°; C2-C3-Si4-C5 178°; C3-Si4-C7-C8 -83°; Si4 on C7 equatorial; C10 on C9 equatorial; C13 on C12 equatorial; C18 on C19 axial | 0.003
4: C1-C2-C3-Si4 -105°; C2-C3-Si4-C5 60°; C3-Si4-C7-C8 -83°; Si4 on C7 equatorial; C10 on C9 equatorial; C13 on C12 equatorial; C18 on C19 axial | 0.004
5: C1-C2-C3-Si4 -115°; C2-C3-Si4-C5 -56°; C3-Si4-C7-C8 167°; Si4 on C7 equatorial; C10 on C9 equatorial; C13 on C12 equatorial; C18 on C19 axial | 0.005

## C#Cc1ccc(/C=N/O)c([C@@](O)(c2nc[nH]n2)C(F)F)c1

1: C5-C6-C7-N8 29°; C7-N8-O9-H26 -179°; C6-C10-C11-O12 27°; C10-C11-O12-H27 107°; C10-C11-C13-N14 -102°; hydrogen bond O12-H···N14 2.04 Å | 0.000
2: C5-C6-C7-N8 22°; C7-N8-O9-H26 180°; C6-C10-C11-O12 -63°; C10-C11-O12-H27 162°; C10-C11-C13-N14 40° | 0.006
3: C5-C6-C7-N8 29°; C7-N8-O9-H26 -178°; C6-C10-C11-O12 28°; C10-C11-O12-H27 120°; C10-C11-C13-N14 75°; hydrogen bond O12-H···N17 2.04 Å | 0.018
4: C5-C6-C7-N8 -31°; C7-N8-O9-H26 -178°; C6-C10-C11-O12 -158°; C10-C11-O12-H27 73°; C10-C11-C13-N14 130° | 0.024
5: C5-C6-C7-N8 -26°; C7-N8-O9-H26 178°; C6-C10-C11-O12 48°; C10-C11-O12-H27 133°; C10-C11-C13-N14 64°; hydrogen bond O12-H···N17 1.98 Å | 0.053

## C#Cc1ccc(/C=N\O)c([C@@](O)(c2nc[nH]n2)C(F)F)c1

1: C5-C6-C7-N8 47°; C7-N8-O9-H26 179°; C6-C10-C11-O12 -67°; C10-C11-O12-H27 151°; C10-C11-C13-N14 -135°; hydrogen bond O12-H···N14 2.16 Å | 0.000
2: C5-C6-C7-N8 47°; C7-N8-O9-H26 178°; C6-C10-C11-O12 -65°; C10-C11-O12-H27 158°; C10-C11-C13-N14 53° | 0.019
3: C5-C6-C7-N8 -55°; C7-N8-O9-H26 -180°; C6-C10-C11-O12 -155°; C10-C11-O12-H27 80°; C10-C11-C13-N14 -70° | 0.031
4: C5-C6-C7-N8 -76°; C7-N8-O9-H26 180°; C6-C10-C11-O12 39°; C10-C11-O12-H27 145°; C10-C11-C13-N14 59°; hydrogen bond O12-H···N17 2.02 Å | 0.047
5: C5-C6-C7-N8 77°; C7-N8-O9-H26 -179°; C6-C10-C11-O12 -169°; C10-C11-O12-H27 -168°; C10-C11-C13-N14 -50° | 0.071

## CC(=O)N[C@@H]1CCC[C@@H](C(N)=O)O1

1: C1-C2-N4-C5 -170°; C2-N4-C5-C6 -168°; C8-C9-C10-N11 149°; C9-C10-N11-H26 -179°; N4 on C5 equatorial; C10 on C9 axial; hydrogen bond N11-H···O3 2.10 Å | 0.000
2: C1-C2-N4-C5 -172°; C2-N4-C5-C6 -168°; C8-C9-C10-N11 118°; C9-C10-N11-H26 1°; hydrogen bond N11-H···O3 1.98 Å | 0.157
3: C1-C2-N4-C5 17°; C2-N4-C5-C6 -151°; C8-C9-C10-N11 159°; C9-C10-N11-H26 168°; N4 on C5 equatorial; C10 on C9 axial | 0.247

## CC(=O)[C@@H]1C[C@@H](/C=C/[N+](=O)[O-])[C@@H](B(O)O)c2ncnnc21

1: C1-C2-C4-C5 89°; C5-C6-C7-C8 -123°; C7-C8-N9-O10 -180°; C6-C12-B13-O14 149°; C12-B13-O14-H32 -2°; hydrogen bond O14-H···N17 1.91 Å | 0.000
2: C1-C2-C4-C5 -157°; C5-C6-C7-C8 -120°; C7-C8-N9-O10 -179°; C6-C12-B13-O14 -103°; C12-B13-O14-H32 -2° | 0.071
3: C1-C2-C4-C5 -141°; C5-C6-C7-C8 -109°; C7-C8-N9-O10 -3°; C6-C12-B13-O14 82°; C12-B13-O14-H32 -179° | 0.262